Effects of one substituent (computed, gas phase, 298.15 K, ±0.5 kcal/mol):

**Bond dissociation enthalpy**

{"substituent": "tert-butyl", "molecule": "CC(C)(C)c1cncc(C(N)=O)c1", "product": "CC(C)(C)c1[c]c(C(N)=O)cnc1 + [H]", "bond_dissociation_enthalpy_kcal_per_mol": 110.0}
{"substituent": "acetamido", "molecule": "CC(=O)Nc1cncc(C(N)=O)c1", "product": "CC(=O)Nc1[c]c(C(N)=O)cnc1 + [H]", "bond_dissociation_enthalpy_kcal_per_mol": 110.1}
{"substituent": "carbamoyl", "molecule": "NC(=O)c1cncc(C(N)=O)c1", "product": "NC(=O)c1[c]c(C(N)=O)cnc1 + [H]", "bond_dissociation_enthalpy_kcal_per_mol": 110.5}
{"substituent": "isopropyl", "molecule": "CC(C)c1cncc(C(N)=O)c1", "product": "CC(C)c1[c]c(C(N)=O)cnc1 + [H]", "bond_dissociation_enthalpy_kcal_per_mol": 110.5}
{"substituent": "acetoxy", "molecule": "CC(=O)Oc1cncc(C(N)=O)c1", "product": "CC(=O)Oc1[c]c(C(N)=O)cnc1 + [H]", "bond_dissociation_enthalpy_kcal_per_mol": 110.6}
{"substituent": "acetyl", "molecule": "CC(=O)c1cncc(C(N)=O)c1", "product": "CC(=O)c1[c]c(C(N)=O)cnc1 + [H]", "bond_dissociation_enthalpy_kcal_per_mol": 110.7}
{"substituent": "vinyl", "molecule": "C=Cc1cncc(C(N)=O)c1", "product": "C=Cc1[c]c(C(N)=O)cnc1 + [H]", "bond_dissociation_enthalpy_kcal_per_mol": 110.7}
{"substituent": "methyl", "molecule": "Cc1cncc(C(N)=O)c1", "product": "Cc1[c]c(C(N)=O)cnc1 + [H]", "bond_dissociation_enthalpy_kcal_per_mol": 110.8}
{"substituent": "dimethylamino", "molecule": "CN(C)c1cncc(C(N)=O)c1", "product": "CN(C)c1[c]c(C(N)=O)cnc1 + [H]", "bond_dissociation_enthalpy_kcal_per_mol": 110.8}
{"substituent": "benzyl", "molecule": "NC(=O)c1cncc(Cc2ccccc2)c1", "product": "NC(=O)c1[c]c(Cc2ccccc2)cnc1 + [H]", "bond_dissociation_enthalpy_kcal_per_mol": 110.8}
{"substituent": "ethyl", "molecule": "CCc1cncc(C(N)=O)c1", "product": "CCc1[c]c(C(N)=O)cnc1 + [H]", "bond_dissociation_enthalpy_kcal_per_mol": 110.9}
{"substituent": "cyclopropyl", "molecule": "NC(=O)c1cncc(C2CC2)c1", "product": "NC(=O)c1[c]c(C2CC2)cnc1 + [H]", "bond_dissociation_enthalpy_kcal_per_mol": 110.9}
{"substituent": "H", "molecule": "NC(=O)c1cccnc1", "product": "NC(=O)c1[c]ccnc1 + [H]", "bond_dissociation_enthalpy_kcal_per_mol": 110.9}
{"substituent": "aminomethyl", "molecule": "NCc1cncc(C(N)=O)c1", "product": "NCc1[c]c(C(N)=O)cnc1 + [H]", "bond_dissociation_enthalpy_kcal_per_mol": 110.9}
{"substituent": "hydroxymethyl", "molecule": "NC(=O)c1cncc(CO)c1", "product": "NC(=O)c1[c]c(CO)cnc1 + [H]", "bond_dissociation_enthalpy_kcal_per_mol": 111.1}
{"substituent": "phenyl", "molecule": "NC(=O)c1cncc(-c2ccccc2)c1", "product": "NC(=O)c1[c]c(-c2ccccc2)cnc1 + [H]", "bond_dissociation_enthalpy_kcal_per_mol": 111.1}
{"substituent": "mercapto", "molecule": "NC(=O)c1cncc(S)c1", "product": "NC(=O)c1[c]c(S)cnc1 + [H]", "bond_dissociation_enthalpy_kcal_per_mol": 111.6}
{"substituent": "methoxycarbonyl", "molecule": "COC(=O)c1cncc(C(N)=O)c1", "product": "COC(=O)c1[c]c(C(N)=O)cnc1 + [H]", "bond_dissociation_enthalpy_kcal_per_mol": 111.7}
{"substituent": "carboxy", "molecule": "NC(=O)c1cncc(C(=O)O)c1", "product": "NC(=O)c1[c]c(C(=O)O)cnc1 + [H]", "bond_dissociation_enthalpy_kcal_per_mol": 111.8}
{"substituent": "ethynyl", "molecule": "C#Cc1cncc(C(N)=O)c1", "product": "C#Cc1[c]c(C(N)=O)cnc1 + [H]", "bond_dissociation_enthalpy_kcal_per_mol": 112.0}
{"substituent": "trifluoromethyl", "molecule": "NC(=O)c1cncc(C(F)(F)F)c1", "product": "NC(=O)c1[c]c(C(F)(F)F)cnc1 + [H]", "bond_dissociation_enthalpy_kcal_per_mol": 112.0}
{"substituent": "methylthio", "molecule": "CSc1cncc(C(N)=O)c1", "product": "CSc1[c]c(C(N)=O)cnc1 + [H]", "bond_dissociation_enthalpy_kcal_per_mol": 112.0}
{"substituent": "methylsulfonyl", "molecule": "CS(=O)(=O)c1cncc(C(N)=O)c1", "product": "CS(=O)(=O)c1[c]c(C(N)=O)cnc1 + [H]", "bond_dissociation_enthalpy_kcal_per_mol": 112.2}
{"substituent": "bromo", "molecule": "NC(=O)c1cncc(Br)c1", "product": "NC(=O)c1[c]c(Br)cnc1 + [H]", "bond_dissociation_enthalpy_kcal_per_mol": 112.2}
{"substituent": "methoxy", "molecule": "COc1cncc(C(N)=O)c1", "product": "COc1[c]c(C(N)=O)cnc1 + [H]", "bond_dissociation_enthalpy_kcal_per_mol": 112.3}
{"substituent": "formyl", "molecule": "NC(=O)c1cncc(C=O)c1", "product": "NC(=O)c1[c]c(C=O)cnc1 + [H]", "bond_dissociation_enthalpy_kcal_per_mol": 112.4}
{"substituent": "amino", "molecule": "NC(=O)c1cncc(N)c1", "product": "NC(=O)c1[c]c(N)cnc1 + [H]", "bond_dissociation_enthalpy_kcal_per_mol": 112.4}
{"substituent": "cyano", "molecule": "N#Cc1cncc(C(N)=O)c1", "product": "N#Cc1[c]c(C(N)=O)cnc1 + [H]", "bond_dissociation_enthalpy_kcal_per_mol": 112.4}
{"substituent": "chloro", "molecule": "NC(=O)c1cncc(Cl)c1", "product": "NC(=O)c1[c]c(Cl)cnc1 + [H]", "bond_dissociation_enthalpy_kcal_per_mol": 112.8}
{"substituent": "hydroxy", "molecule": "NC(=O)c1cncc(O)c1", "product": "NC(=O)c1[c]c(O)cnc1 + [H]", "bond_dissociation_enthalpy_kcal_per_mol": 112.9}
{"substituent": "nitro", "molecule": "NC(=O)c1cncc([N+](=O)[O-])c1", "product": "NC(=O)c1[c]c([N+](=O)[O-])cnc1 + [H]", "bond_dissociation_enthalpy_kcal_per_mol": 113.3}
{"substituent": "fluoro", "molecule": "NC(=O)c1cncc(F)c1", "product": "NC(=O)c1[c]c(F)cnc1 + [H]", "bond_dissociation_enthalpy_kcal_per_mol": 113.9}

{"substituent": "formyl", "molecule": "O=CCNC(=O)NCS", "product": "O=C[CH]NC(=O)NCS + [H]", "bond_dissociation_enthalpy_kcal_per_mol": 79.1}
{"substituent": "acetyl", "molecule": "CC(=O)CNC(=O)NCS", "product": "CC(=O)[CH]NC(=O)NCS + [H]", "bond_dissociation_enthalpy_kcal_per_mol": 79.8}
{"substituent": "vinyl", "molecule": "C=CCNC(=O)NCS", "product": "C=C[CH]NC(=O)NCS + [H]", "bond_dissociation_enthalpy_kcal_per_mol": 81.8}
{"substituent": "ethynyl", "molecule": "C#CCNC(=O)NCS", "product": "C#C[CH]NC(=O)NCS + [H]", "bond_dissociation_enthalpy_kcal_per_mol": 82.2}
{"substituent": "phenyl", "molecule": "O=C(NCS)NCc1ccccc1", "product": "O=C(N[CH]c1ccccc1)NCS + [H]", "bond_dissociation_enthalpy_kcal_per_mol": 82.3}
{"substituent": "carbamoyl", "molecule": "NC(=O)CNC(=O)NCS", "product": "NC(=O)[CH]NC(=O)NCS + [H]", "bond_dissociation_enthalpy_kcal_per_mol": 82.3}
{"substituent": "carboxy", "molecule": "O=C(O)CNC(=O)NCS", "product": "O=C(O)[CH]NC(=O)NCS + [H]", "bond_dissociation_enthalpy_kcal_per_mol": 82.9}
{"substituent": "methoxycarbonyl", "molecule": "COC(=O)CNC(=O)NCS", "product": "COC(=O)[CH]NC(=O)NCS + [H]", "bond_dissociation_enthalpy_kcal_per_mol": 86.4}
{"substituent": "cyano", "molecule": "N#CCNC(=O)NCS", "product": "N#C[CH]NC(=O)NCS + [H]", "bond_dissociation_enthalpy_kcal_per_mol": 86.5}
{"substituent": "nitro", "molecule": "O=C(NCS)NC[N+](=O)[O-]", "product": "O=C(N[CH][N+](=O)[O-])NCS + [H]", "bond_dissociation_enthalpy_kcal_per_mol": 88.1}
{"substituent": "methylthio", "molecule": "CSCNC(=O)NCS", "product": "CS[CH]NC(=O)NCS + [H]", "bond_dissociation_enthalpy_kcal_per_mol": 91.4}
{"substituent": "aminomethyl", "molecule": "NCCNC(=O)NCS", "product": "NC[CH]NC(=O)NCS + [H]", "bond_dissociation_enthalpy_kcal_per_mol": 91.6}
{"substituent": "amino", "molecule": "NCNC(=O)NCS", "product": "N[CH]NC(=O)NCS + [H]", "bond_dissociation_enthalpy_kcal_per_mol": 92.5}
{"substituent": "dimethylamino", "molecule": "CN(C)CNC(=O)NCS", "product": "CN(C)[CH]NC(=O)NCS + [H]", "bond_dissociation_enthalpy_kcal_per_mol": 92.7}
{"substituent": "acetamido", "molecule": "CC(=O)NCNC(=O)NCS", "product": "CC(=O)N[CH]NC(=O)NCS + [H]", "bond_dissociation_enthalpy_kcal_per_mol": 92.9}
{"substituent": "mercapto", "molecule": "O=C(NCS)NCS", "product": "O=C(N[CH]S)NCS + [H]", "bond_dissociation_enthalpy_kcal_per_mol": 92.9}
{"substituent": "cyclopropyl", "molecule": "O=C(NCS)NCC1CC1", "product": "O=C(N[CH]C1CC1)NCS + [H]", "bond_dissociation_enthalpy_kcal_per_mol": 93.0}
{"substituent": "hydroxymethyl", "molecule": "O=C(NCS)NCCO", "product": "O=C(N[CH]CO)NCS + [H]", "bond_dissociation_enthalpy_kcal_per_mol": 93.2}
{"substituent": "benzyl", "molecule": "O=C(NCS)NCCc1ccccc1", "product": "O=C(N[CH]Cc1ccccc1)NCS + [H]", "bond_dissociation_enthalpy_kcal_per_mol": 93.4}
{"substituent": "methylsulfonyl", "molecule": "CS(=O)(=O)CNC(=O)NCS", "product": "CS(=O)(=O)[CH]NC(=O)NCS + [H]", "bond_dissociation_enthalpy_kcal_per_mol": 93.6}
{"substituent": "H", "molecule": "CNC(=O)NCS", "product": "[CH2]NC(=O)NCS + [H]", "bond_dissociation_enthalpy_kcal_per_mol": 94.0}
{"substituent": "trifluoromethyl", "molecule": "O=C(NCS)NCC(F)(F)F", "product": "O=C(N[CH]C(F)(F)F)NCS + [H]", "bond_dissociation_enthalpy_kcal_per_mol": 94.8}
{"substituent": "methyl", "molecule": "CCNC(=O)NCS", "product": "C[CH]NC(=O)NCS + [H]", "bond_dissociation_enthalpy_kcal_per_mol": 95.3}
{"substituent": "ethyl", "molecule": "CCCNC(=O)NCS", "product": "CC[CH]NC(=O)NCS + [H]", "bond_dissociation_enthalpy_kcal_per_mol": 95.7}
{"substituent": "methoxy", "molecule": "COCNC(=O)NCS", "product": "CO[CH]NC(=O)NCS + [H]", "bond_dissociation_enthalpy_kcal_per_mol": 96.3}
{"substituent": "chloro", "molecule": "O=C(NCS)NCCl", "product": "O=C(N[CH]Cl)NCS + [H]", "bond_dissociation_enthalpy_kcal_per_mol": 96.5}
{"substituent": "isopropyl", "molecule": "CC(C)CNC(=O)NCS", "product": "CC(C)[CH]NC(=O)NCS + [H]", "bond_dissociation_enthalpy_kcal_per_mol": 96.6}
{"substituent": "bromo", "molecule": "O=C(NCS)NCBr", "product": "O=C(N[CH]Br)NCS + [H]", "bond_dissociation_enthalpy_kcal_per_mol": 96.8}
{"substituent": "hydroxy", "molecule": "O=C(NCO)NCS", "product": "O=C(N[CH]O)NCS + [H]", "bond_dissociation_enthalpy_kcal_per_mol": 97.3}
{"substituent": "tert-butyl", "molecule": "CC(C)(C)CNC(=O)NCS", "product": "CC(C)(C)[CH]NC(=O)NCS + [H]", "bond_dissociation_enthalpy_kcal_per_mol": 97.3}
{"substituent": "acetoxy", "molecule": "CC(=O)OCNC(=O)NCS", "product": "CC(=O)O[CH]NC(=O)NCS + [H]", "bond_dissociation_enthalpy_kcal_per_mol": 98.9}
{"substituent": "fluoro", "molecule": "O=C(NCF)NCS", "product": "O=C(N[CH]F)NCS + [H]", "bond_dissociation_enthalpy_kcal_per_mol": 99.1}

**Deprotonation enthalpy**

{"substituent": "fluoro", "molecule": "NC(=O)CC(O)F", "product": "NC(=O)CC([O-])F", "deprotonation_enthalpy_kcal_per_mol": 343.6}
{"substituent": "4-fluorophenyl", "molecule": "NC(=O)CC(O)c1ccc(F)cc1", "product": "NC(=O)CC([O-])c1ccc(F)cc1", "deprotonation_enthalpy_kcal_per_mol": 347.5}
{"substituent": "chloromethyl", "molecule": "NC(=O)CC(O)CCl", "product": "NC(=O)CC([O-])CCl", "deprotonation_enthalpy_kcal_per_mol": 348.0}
{"substituent": "phenyl", "molecule": "NC(=O)CC(O)c1ccccc1", "product": "NC(=O)CC([O-])c1ccccc1", "deprotonation_enthalpy_kcal_per_mol": 351.5}
{"substituent": "amino", "molecule": "NC(=O)CC(N)O", "product": "NC(=O)CC(N)[O-]", "deprotonation_enthalpy_kcal_per_mol": 354.2}
{"substituent": "methyl", "molecule": "CC(O)CC(N)=O", "product": "CC([O-])CC(N)=O", "deprotonation_enthalpy_kcal_per_mol": 355.8}
{"substituent": "methoxymethyl", "molecule": "COCC(O)CC(N)=O", "product": "COCC([O-])CC(N)=O", "deprotonation_enthalpy_kcal_per_mol": 356.1}
{"substituent": "H", "molecule": "NC(=O)CCO", "product": "NC(=O)CC[O-]", "deprotonation_enthalpy_kcal_per_mol": 356.7}